**Vibrations of O=C(Cc1ccco1)OC(=O)CC1CCC1, C12H14O4, calculated (isolated molecules, harmonic)**

Frequencies (harmonic, cm-1): 17, 32, 49, 63, 76, 77, 108, 115, 168, 210, 269, 302, 322, 343, 407, 437, 511, 554, 611, 620, 635, 666, 723, 754, 773, 789, 795, 823, 837, 883, 889, 900, 913, 919, 938, 948, 968, 979, 992, 1031, 1061, 1104, 1126, 1129, 1156, 1171, 1182, 1205, 1219, 1228, 1245, 1259, 1260, 1272, 1281, 1295, 1298, 1335, 1356, 1422, 1426, 1451, 1455, 1484, 1492, 1519, 1548, 1646, 1810, 1855, 3034, 3051, 3053, 3068, 3071, 3086, 3087, 3115, 3126, 3137, 3144, 3258, 3269, 3293
Zero-point energy: 637 kJ/mol
Entropy at 298.15 K (vibrations below 60 cm^-1 counted as 60): 524.4 J/(mol K)
Rotational constants (GHz): 0.824, 0.342, 0.271